**Computed enthalpies of isomers (isolated molecules, 298.15 K)**

**C6H9NO (±0.8 kJ/mol)**

isomer: enthalpy above the lowest of these (kJ/mol)
C/N=C\C=C\[C@@H]1CO1: 17
C/N=C/C=C/[C@@H]1CO1: 0
C/N=C\C=C/[C@@H]1CO1: 26
C/N=C/C=C\[C@@H]1CO1: 9

**C8H12FNO2 (±0.9 kJ/mol)**

C=C[C@@H](CF)C[C@@H](C=C)[N+](=O)[O-]: 3
C=C[C@@H](CF)C[C@H](C=C)[N+](=O)[O-]: 0

**C4H4BrNO3 (±1.7 kJ/mol)**

O=C(/C=C/Br)C[N+](=O)[O-]: 350
N#C[C@@H](O)C(=O)OCBr: 66
O=C(O)CC(=O)/N=C\Br: 2
N#CCOC(=O)OCBr: 49
O=C(O)[C@H]1NC(=O)[C@@H]1Br: 0

**C10H13N4OPS (±1.1 kJ/mol)**

C[P@@](c1cc[nH]c1)[C@@H](N)CC(=O)c1nncs1: 0
C[P@@](c1cc[nH]c1)[C@H](N)CC(=O)c1nncs1: 1

**C6H7NO2 (±0.8 kJ/mol)**

CC(=O)/C=C(/O)CC#N: 41
CC(=O)/C=C(\O)CC#N: 0

**C5H6F4O (±1.9 kJ/mol)**

FCCO/C=C/C(F)(F)F: 90
O=CC[C@@H](F)CC(F)(F)F: 5
O=C(CC(F)F)CC(F)F: 14
O=C(CCF)CC(F)(F)F: 0
FC(F)/C=C/OCC(F)F: 116

**C11H19N5 (±1.1 kJ/mol)**

C1CC[C@@H]2CCC[C@@]2(Nc2nn[nH]n2)CC1: 4
C1CC[C@@H]2CCC[C@]2(Nc2nn[nH]n2)CC1: 0

**C6H13N (±0.7 kJ/mol)**

C[C@@H]1CCC[C@@H]1N: 1
C[C@@H]1CCC[C@H]1N: 0